## Reaction thermochemistry, computed (gas phase, 298.15 K, ±3 kJ/mol)

reaction,heat of reaction (kJ/mol),ΔG (kJ/mol)
C=CCCSC(=O)CCC(=O)O + CO (methanol) = C=CCCSC(=O)CCC(=O)OC + O (water),-20,-14
C=CCCSC(=O)CCC(=O)O + ClCl (chlorine) = C=CCCSC(=O)C(Cl)CC(=O)O + Cl (hydrogen chloride),-103,-103
C=CCCSC(=O)CCC(=O)O = C=CCCSC(=O)CC + O=C=O (carbon dioxide),-25,-75
C=CCCSC(=O)CCC(=O)O + ClCl (chlorine) = C=CC(Cl)CSC(=O)CCC(=O)O + Cl (hydrogen chloride),-129,-126
C=CCCSC(=O)CCC(=O)O + C (methane) = C=CCCSC(C)=O + CCC(=O)O (propionic acid),12,-5
C=CCCSC(=O)CCC(=O)O + C (methane) = C=CCCSC(=O)CCC + O=CO (formic acid),44,33
C=CCCSC(=O)CCC(=O)O + Cl (hydrogen chloride) = O=C(O)CCC(=O)SCCCCCl,-59,-17
C=CCCSC(=O)CCC(=O)O + CN (methylamine) = C=CCCSC(=O)CCC(=O)NC + O (water),-27,-25
CC(C)(C)CNc1cccc(C(=O)O)c1 + ClCl (chlorine) = CC(C)(C)CNc1cc(C(=O)O)ccc1Cl + Cl (hydrogen chloride),-130,-127
CC(C)(C)CNc1cccc(C(=O)O)c1 + C (methane) = CC(C)(C)C (neopentane) + CNc1cccc(C(=O)O)c1,15,10
CC(C)(C)CNc1cccc(C(=O)O)c1 + ClCl (chlorine) = CC(C)(CCl)CNc1cccc(C(=O)O)c1 + Cl (hydrogen chloride),-118,-116
CC(C)(C)CNc1cccc(C(=O)O)c1 = CC(C)(C)CNc1ccccc1 + O=C=O (carbon dioxide),-14,-60
CC(C)(C)CNc1cccc(C(=O)O)c1 + CO (methanol) = COC(=O)c1cccc(NCC(C)(C)C)c1 + O (water),-20,-15
CC(C)(C)CNc1cccc(C(=O)O)c1 + O[N+](=O)[O-] (nitric acid) = CC(C)(C)CNc1cc(C(=O)O)ccc1[N+](=O)[O-] + O (water),-134,-128
CC(C)(C)CNc1cccc(C(=O)O)c1 + C (methane) = CC(C)C (isobutane) + CCNc1cccc(C(=O)O)c1,19,9
CC(C)(C)CNc1cccc(C(=O)O)c1 + CN (methylamine) = CNC(=O)c1cccc(NCC(C)(C)C)c1 + O (water),-24,-22
C=CC1CCCCC1C=O + O (water) = C=CC1CCCCC1C(O)O,-34,19
C=CC1CCCCC1C=O + Cl (hydrogen chloride) = CC(Cl)C1CCCCC1C=O,-75,-27
C=CC1CCCCC1C=O + Br (hydrogen bromide) = CC(Br)C1CCCCC1C=O,-75,-25
C=CC1CCCCC1C=O + BrBr (bromine) = O=CC1CCCCC1C(Br)CBr,-119,-67
C=CC1CCCCC1C=O + C (methane) = C=C (ethylene) + CC1CCCCC1C=O,20,17
C=CC1CCCCC1C=O + CN (methylamine) = C=CC1CCCCC1C=NC + O (water),-22,-16
C=CC1CCCCC1C=O + C (methane) = C=CC1CCCCC1C + C=O (formaldehyde),41,38
C=CC1CCCCC1C=O + CO (methanol) = C=CC1CCCCC1C(O)OC,-45,12
C=CC(CC(=O)O)CC(C=C)c1ccccc1 + ClCl (chlorine) = C=CC(CC(=O)O)CC(Cl)(C=C)c1ccccc1 + Cl (hydrogen chloride),-113,-106
C=CC(CC(=O)O)CC(C=C)c1ccccc1 + BrBr (bromine) = C=CC(CC(CC(=O)O)C(Br)CBr)c1ccccc1,-113,-59
C=CC(CC(=O)O)CC(C=C)c1ccccc1 + O (water) = C=CC(CC(=O)O)CC(c1ccccc1)C(C)O,-56,-7
C=CC(CC(=O)O)CC(C=C)c1ccccc1 + Cl (hydrogen chloride) = C=CC(CC(CCCl)CC(=O)O)c1ccccc1,-58,-8
C=CC(CC(=O)O)CC(C=C)c1ccccc1 + [H][H] (hydrogen) = C=CC(CC(=O)O)CC(CC)c1ccccc1,-126,-90
C=CC(CC(=O)O)CC(C=C)c1ccccc1 + BrBr (bromine) = C=CC(CC(=O)O)CC(c1ccccc1)C(Br)CBr,-118,-65
C=CC(CC(=O)O)CC(C=C)c1ccccc1 + ClCl (chlorine) = C=CC(CC(=O)O)CC(C=C)c1cccc(Cl)c1 + Cl (hydrogen chloride),-117,-111
C=CC(CC(=O)O)CC(C=C)c1ccccc1 + Cl (hydrogen chloride) = C=CC(CC(=O)O)CC(CCCl)c1ccccc1,-62,-15
C=CC(C=C)SC=CC(C)(C)C + Br (hydrogen bromide) = C=CC(C=C)SCC(Br)C(C)(C)C,-63,-15
C=CC(C=C)SC=CC(C)(C)C + Cl (hydrogen chloride) = C=CC(SC=CC(C)(C)C)C(C)Cl,-70,-23
C=CC(C=C)SC=CC(C)(C)C + OO (hydrogen peroxide) = C=CC(C=C)S(=O)C=CC(C)(C)C + O (water),-213,-206
C=CC(C=C)SC=CC(C)(C)C + [H][H] (hydrogen) = C=CC(CC)SC=CC(C)(C)C,-132,-96
C=CC(C=C)SC=CC(C)(C)C + Br (hydrogen bromide) = C=CC(CCBr)SC=CC(C)(C)C,-77,-30
C=CC(C=C)SC=CC(C)(C)C + O (water) = C=CC(C=C)SC(O)CC(C)(C)C,-37,13
C=CC(C=C)SC=CC(C)(C)C + ClCl (chlorine) = C=CC(C=C)SC=CC(C)(C)CCl + Cl (hydrogen chloride),-119,-114
C=CC(C=C)SC=CC(C)(C)C + Cl (hydrogen chloride) = C=CC(CCCl)SC=CC(C)(C)C,-66,-18
C#CCC1C=C1N(C)C + Cl (hydrogen chloride) = C#CCC1CC1(Cl)N(C)C,-153,-102
C#CCC1C=C1N(C)C + Br (hydrogen bromide) = C#CCC1C(Br)C1N(C)C,-138,-90
C#CCC1C=C1N(C)C + ClCl (chlorine) = C#CC(Cl)C1C=C1N(C)C + Cl (hydrogen chloride),-117,-115
C#CCC1C=C1N(C)C + C (methane) = C#CC (propyne) + CC1C=C1N(C)C,15,9
C#CCC1C=C1N(C)C + [H][H] (hydrogen) = C=CCC1C=C1N(C)C,-164,-127
C#CCC1C=C1N(C)C + [H][H] (hydrogen) = C#CCC1CC1N(C)C,-198,-157
C#CCC1C=C1N(C)C + C (methane) = C#C (acetylene) + CCC1C=C1N(C)C,35,34
C#CCC1C=C1N(C)C + O (water) = C#CCC1CC1(O)N(C)C,-138,-84